# Enthalpies of homolysis of FC1CCC=CC1C1CO1 (calculated, isolated molecules, 298.15 K, ±2 kJ/mol)

bond: radicals formed, enthalpy of homolysis (kJ/mol)
C-C: FC1[CH]C=CCC1 + [CH]1CO1, 340.3
C-H: FC1CCC=C[C]1C1CO1 + [H], 340.8
C-H: FC1C[CH]C=CC1C1CO1 + [H], 352.7
C-H: F[C]1CCC=CC1C1CO1 + [H], 415.9
C-H: FC1[CH]CC=CC1C1CO1 + [H], 420.6
C-H: FC1CCC=CC1[C]1CO1 + [H], 431.1
C-H: FC1CCC=CC1C1[CH]O1 + [H], 436.5
C-H: FC1CC[C]=CC1C1CO1 + [H], 461.1
C-H: FC1CCC=[C]C1C1CO1 + [H], 463.5
C-F: [F] + [CH]1CCC=CC1C1CO1, 481.2